## Bond lengths and angles, computed (gas phase, atoms numbered as in the SMILES, hydrogens last)

### COc1ncccc1C(F)(F)F

bond,length (Å)
C1-O2,1.428
O2-C3,1.337
C3:N4,1.319
N4:C5,1.342
C5:C6,1.380
C6:C7,1.395
C7:C8,1.379
C8-C9,1.500
C9-F10,1.336
C9-F11,1.340
C9-F12,1.336
C8:C3,1.410

angle,value (degrees)
C1-O2-C3,116.5
O2-C3-N4,119.7
O2-C3-C8,116.9
N4-C3-C8,123.3
C3-N4-C5,117.7
N4-C5-C6,123.7
C5-C6-C7,118.0
C6-C7-C8,119.3
C7-C8-C9,121.4
C7-C8-C3,117.9
C9-C8-C3,120.7
C8-C9-F10,112.0
C8-C9-F11,111.1
C8-C9-F12,112.2

### CC(=O)Oc1ccnc(F)c1

bond,length (Å)
C1-C2,1.496
C2=O3,1.196
C2-O4,1.372
O4-C5,1.379
C5:C6,1.391
C6:C7,1.383
C7:N8,1.342
N8:C9,1.306
C9-F10,1.333
C9:C11,1.389
C11:C5,1.380

angle,value (degrees)
C1-C2-O3,126.7
C1-C2-O4,109.6
O3-C2-O4,123.6
C2-O4-C5,118.9
O4-C5-C6,122.9
O4-C5-C11,116.8
C6-C5-C11,120.2
C5-C6-C7,117.2
C6-C7-N8,124.1
C7-N8-C9,116.0
N8-C9-F10,116.2
N8-C9-C11,126.3
F10-C9-C11,117.5
C9-C11-C5,116.1